A distorted molecule, calculated positions (nm), displacements from the relaxed shape (nm), forces (kJ/mol/nm, ±9) and work on the way back, half of force times distance (kJ/mol). Atoms in the order of the SMILES, hydrogens last

**CO/C=C\COO**

15
positions, displacements, forces, work
C -0.0065 -0.1070 0.2188 0.0023 0.0028 0.0092 -4052 1220 -2318 13.6
O -0.0374 -0.0483 0.0811 -0.0076 0.0154 0.0040 -627 -10686 1608 76.7
C -0.0269 0.0705 0.0588 -0.0119 -0.0008 -0.0038 734 5816 3054 12.5
C 0.0132 0.1278 -0.0478 -0.0018 -0.0040 0.0044 1587 4271 -5154 21.3
C 0.0568 0.0816 -0.1869 0.0096 0.0081 -0.0003 -7701 -3362 468 50.7
O 0.0551 -0.0662 -0.1907 -0.0035 0.0006 0.0021 2489 977 -1004 5.1
O -0.0738 -0.1222 -0.1840 0.0016 -0.0019 -0.0001 -408 248 2988 0.7
H -0.0302 -0.2132 0.2184 0.0032 0.0022 0.0080 -435 274 -331 1.7
H -0.0761 -0.0468 0.2797 -0.0025 0.0098 0.0002 794 -551 405 3.7
H 0.0927 -0.0991 0.2343 -0.0027 -0.0030 -0.0044 3062 820 750 7.0
H -0.0386 0.1258 0.1507 -0.0038 -0.0030 -0.0017 -280 1136 64 1.2
H 0.0226 0.2402 -0.0539 0.0066 0.0003 -0.0057 -469 -1129 852 4.1
H -0.0238 0.1104 -0.2739 0.0020 0.0029 -0.0134 2121 -36 2022 11.5
H 0.1513 0.1051 -0.2025 0.0056 -0.0036 0.0156 4093 1149 -1135 -0.5
H -0.0703 -0.1293 -0.0808 0.0111 0.0034 0.0070 -907 -148 -2269 13.2

Sum of the work: 222.5 kJ/mol. Energy above the relaxed shape: 217.0 kJ/mol